Calculated conformers (gas phase, atoms numbered as in the SMILES, hydrogens last, from a machine-learned potential, ±0.1 kcal/mol):

N#Cc1ccc([C@@H]2CC[C@@H](Cl)C2=O)cc1

conformer: shape, ΔE (kcal/mol)
1: C5-C6-C7-C8 11°, 0.00
2: C5-C6-C7-C8 -1°, 0.10

N#Cc1ccc([C@@H]2CC[C@H](Cl)C2=O)cc1

1: C5-C6-C7-C8 66°, 0.00
2: C5-C6-C7-C8 6°, 1.88
3: C5-C6-C7-C8 101°, 1.98

NC(=O)[C@@H]1CC[C@@H](C2CCC2)C1=O

1: H14-N1-C2-O3 11°; N1-C2-C4-C5 172°; C6-C7-C8-C9 -171°; hydrogen bond N1-H···O13 2.09 Å, 0.00
2: H14-N1-C2-O3 10°; N1-C2-C4-C5 170°; C6-C7-C8-C9 -179°; hydrogen bond N1-H···O13 2.06 Å, 0.63
3: H14-N1-C2-O3 162°; N1-C2-C4-C5 170°; C6-C7-C8-C9 -53°; hydrogen bond N1-H···O13 2.08 Å, 1.11

NC(=O)[C@@H]1CC[C@H](C2CCC2)C1=O

1: H14-N1-C2-O3 10°; N1-C2-C4-C5 173°; C6-C7-C8-C9 65°; hydrogen bond N1-H···O13 2.16 Å, 0.00
2: H14-N1-C2-O3 10°; N1-C2-C4-C5 175°; C6-C7-C8-C9 -58°; hydrogen bond N1-H···O13 2.20 Å, 0.07
3: H14-N1-C2-O3 162°; N1-C2-C4-C5 171°; C6-C7-C8-C9 -179°; hydrogen bond N1-H···O13 2.07 Å, 0.56
4: H14-N1-C2-O3 10°; N1-C2-C4-C5 175°; C6-C7-C8-C9 -179°; hydrogen bond N1-H···O13 2.21 Å, 0.56
5: H14-N1-C2-O3 11°; N1-C2-C4-C5 173°; C6-C7-C8-C9 174°; hydrogen bond N1-H···O13 2.10 Å, 0.74

NC(=O)[C@@H]1CC[C@@H](CO)C1=O

1: H12-N1-C2-O3 163°; N1-C2-C4-C5 171°; C6-C7-C8-O9 -176°; C7-C8-O9-H22 -55°; hydrogen bond N1-H···O11 2.11 Å; hydrogen bond O9-H···O11 2.12 Å, 0.00
2: H12-N1-C2-O3 161°; N1-C2-C4-C5 169°; C6-C7-C8-O9 55°; C7-C8-O9-H22 166°; hydrogen bond N1-H···O11 2.07 Å, 1.21
3: H12-N1-C2-O3 166°; N1-C2-C4-C5 176°; C6-C7-C8-O9 -179°; C7-C8-O9-H22 -45°; hydrogen bond O9-H···O11 2.15 Å, 1.56
4: H12-N1-C2-O3 10°; N1-C2-C4-C5 170°; C6-C7-C8-O9 -64°; C7-C8-O9-H22 -178°; hydrogen bond N1-H···O11 2.08 Å, 1.92
5: H12-N1-C2-O3 163°; N1-C2-C4-C5 178°; C6-C7-C8-O9 56°; C7-C8-O9-H22 175°; hydrogen bond N1-H···O11 2.26 Å, 2.16

NC(=O)[C@@H]1CC[C@@H](Cl)C1=O

1: H11-N1-C2-O3 10°; N1-C2-C4-C5 176°; hydrogen bond N1-H···O10 2.19 Å, 0.00
2: H11-N1-C2-O3 10°; N1-C2-C4-C5 171°; hydrogen bond N1-H···O10 2.12 Å, 0.64